Computed conformers (gas phase, atoms numbered as in the SMILES, hydrogens last, from a machine-learned potential, ±0.4 kJ/mol)

**C[C@@H]1CCCCN(CN)[C@@H]1NCC(C)(C)C**

conformer  shape                                                                                                  ΔE (kJ/mol)
1          C6-N7-C8-N9 69°; N7-C8-N9-H31 61°; N7-C10-N11-C12 62°; C10-N11-C12-C13 176°; N11-C12-C13-C14 59°       0.0
2          C6-N7-C8-N9 -154°; N7-C8-N9-H31 51°; N7-C10-N11-C12 70°; C10-N11-C12-C13 -174°; N11-C12-C13-C14 -58°   3.6
3          C6-N7-C8-N9 -155°; N7-C8-N9-H31 44°; N7-C10-N11-C12 56°; C10-N11-C12-C13 175°; N11-C12-C13-C14 -61°    4.7
4          C6-N7-C8-N9 148°; N7-C8-N9-H31 -61°; N7-C10-N11-C12 69°; C10-N11-C12-C13 -178°; N11-C12-C13-C14 -179°  5.6
5          C6-N7-C8-N9 -73°; N7-C8-N9-H31 69°; N7-C10-N11-C12 68°; C10-N11-C12-C13 99°; N11-C12-C13-C14 -179°     14.5

**C[C@@H]1CCCCN(CN)[C@H]1NCC(C)(C)C**

conformer  shape                                                                                                  ΔE (kJ/mol)
1          C6-N7-C8-N9 -120°; N7-C8-N9-H31 -59°; N7-C10-N11-C12 -75°; C10-N11-C12-C13 -179°; N11-C12-C13-C14 61°  0.0
2          C6-N7-C8-N9 149°; N7-C8-N9-H31 171°; N7-C10-N11-C12 60°; C10-N11-C12-C13 -179°; N11-C12-C13-C14 -61°   5.4
3          C6-N7-C8-N9 -68°; N7-C8-N9-H31 -46°; N7-C10-N11-C12 -49°; C10-N11-C12-C13 -166°; N11-C12-C13-C14 -59°  8.0
4          C6-N7-C8-N9 60°; N7-C8-N9-H31 47°; N7-C10-N11-C12 56°; C10-N11-C12-C13 176°; N11-C12-C13-C14 58°       11.5
5          C6-N7-C8-N9 54°; N7-C8-N9-H31 68°; N7-C10-N11-C12 -162°; C10-N11-C12-C13 153°; N11-C12-C13-C14 -66°    12.4

**C=C(CO)CO/C=C/[C@@H]1CO1**

conformer  shape                                                                                       ΔE (kJ/mol)
1          C1-C2-C3-O4 -104°; C2-C3-O4-H16 -51°; C1-C2-C5-O6 131°; C2-C5-O6-C7 176°; C5-O6-C7-C8 2°    0.0
2          C1-C2-C3-O4 8°; C2-C3-O4-H16 62°; C1-C2-C5-O6 128°; C2-C5-O6-C7 177°; C5-O6-C7-C8 1°        2.4
3          C1-C2-C3-O4 -5°; C2-C3-O4-H16 -64°; C1-C2-C5-O6 -142°; C2-C5-O6-C7 72°; C5-O6-C7-C8 0°      3.5
4          C1-C2-C3-O4 -105°; C2-C3-O4-H16 -51°; C1-C2-C5-O6 131°; C2-C5-O6-C7 173°; C5-O6-C7-C8 171°  6.2

**COc1cccc(OC[N+](=O)[O-])c1**

conformer  shape                                                                      ΔE (kJ/mol)
1          C1-O2-C3-C4 178°; C6-C7-O8-C9 -7°; C7-O8-C9-N10 77°; O8-C9-N10-O11 -169°   0.0
2          C1-O2-C3-C4 0°; C6-C7-O8-C9 173°; C7-O8-C9-N10 78°; O8-C9-N10-O11 -172°    0.6
3          C1-O2-C3-C4 0°; C6-C7-O8-C9 -8°; C7-O8-C9-N10 78°; O8-C9-N10-O11 -170°     1.3
4          C1-O2-C3-C4 -179°; C6-C7-O8-C9 67°; C7-O8-C9-N10 83°; O8-C9-N10-O11 -176°  3.5

**CCc1cccc(/C=C/C(F)F)c1**

conformer  shape                                                   ΔE (kJ/mol)
1          C1-C2-C3-C4 87°; C6-C7-C8-C9 -177°; C8-C9-C10-F11 122°  0.0
2          C1-C2-C3-C4 79°; C6-C7-C8-C9 172°; C8-C9-C10-F11 123°   0.1
3          C1-C2-C3-C4 86°; C6-C7-C8-C9 -5°; C8-C9-C10-F11 122°    0.2

**O=C(/C=C(\O)[N+](=O)[O-])C[C@@H]1CO1**

conformer  shape                                                                                                                     ΔE (kJ/mol)
1          O1-C2-C3-C4 0°; C3-C4-O5-H14 0°; C3-C4-N6-O7 176°; O1-C2-C9-C10 121°; C2-C9-C10-C11 147°; hydrogen bond O5-H···O1 1.65 Å  0.0
2          O1-C2-C3-C4 0°; C3-C4-O5-H14 0°; C3-C4-N6-O7 179°; O1-C2-C9-C10 -2°; C2-C9-C10-C11 -96°; hydrogen bond O5-H···O1 1.66 Å   1.6
3          O1-C2-C3-C4 0°; C3-C4-O5-H14 0°; C3-C4-N6-O7 1°; O1-C2-C9-C10 -90°; C2-C9-C10-C11 33°; hydrogen bond O5-H···O1 1.65 Å     3.0
4          O1-C2-C3-C4 0°; C3-C4-O5-H14 0°; C3-C4-N6-O7 -1°; O1-C2-C9-C10 -71°; C2-C9-C10-C11 -93°; hydrogen bond O5-H···O1 1.63 Å   3.9

19
O=C(/C=C(\O)[N+](=O)[O-])C[C@@H]1CO1 conformer 1, 0.0 kJ/mol
O 0.725 -1.830 -1.160
C 0.522 -0.721 -0.656
C 0.404 -0.550 0.784
C 0.529 -1.649 1.556
O 0.744 -2.872 1.160
N 0.417 -1.539 3.033
O 0.461 -2.575 3.666
O 0.289 -0.414 3.490
C 0.380 0.500 -1.529
C -0.949 1.178 -1.331
C -1.081 2.627 -1.453
O -1.065 1.999 -0.168
H 0.215 0.414 1.223
H 0.796 -2.802 0.166
H 1.171 1.207 -1.271
H 0.501 0.188 -2.565
H -1.826 0.569 -1.524
H -2.032 3.055 -1.738
H -0.202 3.216 -1.683

19
O=C(/C=C(\O)[N+](=O)[O-])C[C@@H]1CO1 conformer 2, 1.6 kJ/mol
O 0.077 1.270 0.634
C 0.123 0.264 -0.079
C 1.348 -0.512 -0.215
C 2.434 -0.101 0.469
O 2.527 0.935 1.255
N 3.707 -0.859 0.370
O 4.654 -0.429 0.998
O 3.697 -1.855 -0.337
C -1.086 -0.204 -0.841
C -2.300 0.640 -0.593
C -3.291 0.254 0.404
O -3.534 0.045 -0.992
H 1.401 -1.391 -0.833
H 1.619 1.346 1.230
H -1.291 -1.243 -0.573
H -0.833 -0.211 -1.905
H -2.209 1.690 -0.839
H -3.906 1.014 0.866
H -3.137 -0.652 0.979

19
O=C(/C=C(\O)[N+](=O)[O-])C[C@@H]1CO1 conformer 3, 3.0 kJ/mol
O 0.569 -1.008 1.377
C 0.247 -0.792 0.204
C -1.097 -0.365 -0.144
C -1.990 -0.216 0.856
O -1.790 -0.422 2.128
N -3.373 0.233 0.559
O -3.646 0.426 -0.616
O -4.120 0.374 1.506
C 1.263 -0.949 -0.897
C 2.011 0.340 -1.150
C 2.316 1.300 -0.095
O 1.256 1.544 -1.033
H -1.379 -0.146 -1.158
H -0.835 -0.702 2.183
H 1.971 -1.723 -0.603
H 0.764 -1.255 -1.816
H 2.668 0.313 -2.013
H 1.992 1.099 0.918
H 3.175 1.947 -0.206

19
O=C(/C=C(\O)[N+](=O)[O-])C[C@@H]1CO1 conformer 4, 3.9 kJ/mol
O 0.357 -1.767 0.778
C 0.436 -0.816 -0.009
C -0.689 -0.437 -0.846
C -1.826 -1.157 -0.731
O -2.036 -2.170 0.057
N -3.011 -0.818 -1.560
O -2.895 0.137 -2.314
O -3.996 -1.515 -1.423
C 1.700 -0.002 -0.066
C 1.808 0.830 1.189
C 1.301 2.200 1.229
O 2.704 1.930 1.121
H -0.638 0.383 -1.540
H -1.169 -2.286 0.543
H 1.713 0.654 -0.935
H 2.547 -0.686 -0.119
H 1.851 0.266 2.114
H 0.992 2.630 2.172
H 0.851 2.623 0.339